Deprotonation enthalpies (computed, gas phase, 298.15 K, from a machine-learned potential, ±0.6 kcal/mol)

CC(=O)c1cccc(C(=O)OCS)c1:

ion formed: atom; deprotonation enthalpy (kcal/mol)
CC(=O)c1cccc(C(=O)OC[S-])c1: S; 339.8
[CH2-]C(=O)c1cccc(C(=O)OCS)c1: C; 357.3

CC(C)(C)COC(=O)c1cccc(C(=O)O)c1:

CC(C)(C)COC(=O)c1cccc(C(=O)[O-])c1: O; 335.4

CC(C)(C)COC(=O)c1cccc(C(N)=O)c1:

CC(C)(C)COC(=O)c1cccc(C([NH-])=O)c1: N; 349.4